Effects of one substituent (computed, isolated molecules, 298.15 K, from a machine-learned potential, ±0.5 kcal/mol)

**Bond dissociation enthalpy**

substituent      molecule              product                       bond dissociation enthalpy (kcal/mol)
2-furyl          N#CC(O)Cc1ccco1       N#C[CH]O + [CH2]c1ccco1       63.7
vinyl            C=CCC(O)C#N           [CH2]C=C + N#C[CH]O           64.9
4-aminophenyl    N#CC(O)Cc1ccc(N)cc1   N#C[CH]O + [CH2]c1ccc(N)cc1   67.4
4-pyridyl        N#CC(O)Cc1ccncc1      N#C[CH]O + [CH2]c1ccncc1      67.4
phenyl           N#CC(O)Cc1ccccc1      N#C[CH]O + [CH2]c1ccccc1      67.6
4-methoxyphenyl  COc1ccc(CC(O)C#N)cc1  [CH2]c1ccc(OC)cc1 + N#C[CH]O  67.7
4-methylphenyl   Cc1ccc(CC(O)C#N)cc1   [CH2]c1ccc(C)cc1 + N#C[CH]O   67.7
silyl            N#CC(O)C[SiH3]        N#C[CH]O + [CH2][SiH3]        75.4
trimethylsilyl   C[Si](C)(C)CC(O)C#N   [CH2][Si](C)(C)C + N#C[CH]O   76.5
bromo            N#CC(O)CBr            N#C[CH]O + [CH2]Br            76.9
tert-butyl       CC(C)(C)CC(O)C#N      [CH2]C(C)(C)C + N#C[CH]O      77.2
acetoxy          CC(=O)OCC(O)C#N       [CH2]OC(C)=O + N#C[CH]O       78.2
methyl           CCC(O)C#N             [CH2]C + N#C[CH]O             78.3
isopropyl        CC(C)CC(O)C#N         [CH2]C(C)C + N#C[CH]O         78.5
fluoro           N#CC(O)CF             N#C[CH]O + [CH2]F             78.5
H                CC(O)C#N              [CH3] + N#C[CH]O              79.0
difluoromethyl   N#CC(O)CC(F)F         N#C[CH]O + [CH2]C(F)F         79.5
methylsulfonyl   CS(=O)(=O)CC(O)C#N    [CH2]S(C)(=O)=O + N#C[CH]O    81.2
2-hydroxyethyl   N#CC(O)CCCO           N#C[CH]O + [CH2]CCO           81.4
methoxymethyl    COCCC(O)C#N           [CH2]COC + N#C[CH]O           82.3

**Deprotonation enthalpy**

substituent      molecule                          product                           deprotonation enthalpy (kcal/mol)
nitro            O=[N+]([O-])c1cc(C(F)(F)F)n[nH]1  O=[N+]([O-])c1cc(C(F)(F)F)n[n-]1  319.4
cyano            N#Cc1cc(C(F)(F)F)n[nH]1           N#Cc1cc(C(F)(F)F)n[n-]1           320.7
formyl           O=Cc1cc(C(F)(F)F)n[nH]1           O=Cc1cc(C(F)(F)F)n[n-]1           326.7
chloro           FC(F)(F)c1cc(Cl)[nH]n1            FC(F)(F)c1cc(Cl)[n-]n1            329.9
carboxy          O=C(O)c1cc(C(F)(F)F)n[nH]1        O=C(O)c1cc(C(F)(F)F)n[n-]1        330.2
acetoxy          CC(=O)Oc1cc(C(F)(F)F)n[nH]1       CC(=O)Oc1cc(C(F)(F)F)n[n-]1       330.8
methoxycarbonyl  COC(=O)c1cc(C(F)(F)F)n[nH]1       COC(=O)c1cc(C(F)(F)F)n[n-]1       332.4
hydroxymethyl    OCc1cc(C(F)(F)F)n[nH]1            OCc1cc(C(F)(F)F)n[n-]1            333.5
acetamido        CC(=O)Nc1cc(C(F)(F)F)n[nH]1       CC(=O)Nc1cc(C(F)(F)F)n[n-]1       333.7
phenyl           FC(F)(F)c1cc(-c2ccccc2)[nH]n1     FC(F)(F)c1cc(-c2ccccc2)[n-]n1     333.8
mercapto         FC(F)(F)c1cc(S)[nH]n1             FC(F)(F)c1cc(S)[n-]n1             334.0
hydroxy          Oc1cc(C(F)(F)F)n[nH]1             Oc1cc(C(F)(F)F)n[n-]1             334.7
vinyl            C=Cc1cc(C(F)(F)F)n[nH]1           C=Cc1cc(C(F)(F)F)n[n-]1           335.8
methoxy          COc1cc(C(F)(F)F)n[nH]1            COc1cc(C(F)(F)F)n[n-]1            337.5
benzyl           FC(F)(F)c1cc(Cc2ccccc2)[nH]n1     FC(F)(F)c1cc(Cc2ccccc2)[n-]n1     337.7
aminomethyl      NCc1cc(C(F)(F)F)n[nH]1            NCc1cc(C(F)(F)F)n[n-]1            338.9
tert-butyl       CC(C)(C)c1cc(C(F)(F)F)n[nH]1      CC(C)(C)c1cc(C(F)(F)F)n[n-]1      339.2
dimethylamino    CN(C)c1cc(C(F)(F)F)n[nH]1         CN(C)c1cc(C(F)(F)F)n[n-]1         339.3
amino            Nc1cc(C(F)(F)F)n[nH]1             Nc1cc(C(F)(F)F)n[n-]1             339.4
cyclopropyl      FC(F)(F)c1cc(C2CC2)[nH]n1         FC(F)(F)c1cc(C2CC2)[n-]n1         339.8

**Proton affinity**

substituent      molecule                       product                            proton affinity (kcal/mol)
nitro            C=C(C)C(C[N+](=O)[O-])OC(C)=O  C=C(C)C(C[N+](=O)[O-])OC(C)=[OH+]  199.3
dihydroxyboryl   C=C(C)C(CB(O)O)OC(C)=O         C=C(C)C(CB(O)O)OC(C)=[OH+]         204.3
isopropyl        C=C(C)C(CC(C)C)OC(C)=O         C=C(C)C(CC(C)C)OC(C)=[OH+]         204.7
H                C=C(C)C(C)OC(C)=O              C=C(C)C(C)OC(C)=[OH+]              204.7
carboxy          C=C(C)C(CC(=O)O)OC(C)=O        C=C(C)C(CC(=O)O)OC(C)=[OH+]        210.2
methoxycarbonyl  C=C(C)C(CC(=O)OC)OC(C)=O       C=C(C)C(CC(=O)OC)OC(C)=[OH+]       215.1